Calculated isomers (gas phase, 298.15 K)

C5H11NO (±0.7 kJ/mol):

isomer: relative enthalpy (kJ/mol)
CC/N=C\COC: 16
CC/N=C/COC: 0

C7H12O2S2 (±2 kJ/mol):

C[S@](=O)C1=CCC[C@H]1[S@](C)=O: 123
CSC1=CCC[C@H]1S(C)(=O)=O: 0

C6H13NO2 (±0.8 kJ/mol):

NC/C=C(\O)CCCO: 0
NC/C=C(/O)CCCO: 8

C13H20O3 (±3 kJ/mol):

O=C[C@H]1CCO[C@H]2C[C@H]3OCC[C@H]3CC[C@H]12: 104
O=C[C@H]1CCCC[C@@H]1C(=O)OC1CCCC1: 0
CC(=O)[C@H]1CO[C@H]2C[C@@H]3CC[C@@H](CO)C[C@@]321: 134
CO[C@](O)(COc1ccccc1)C(C)(C)C: 93

C7H9NS2 (±0.8 kJ/mol):

C/N=C(\CS)c1cccs1: 0
C/N=C(/CS)c1cccs1: 6

C7H15N3O (±0.9 kJ/mol):

NC[C@H]1CCC[C@H](C(N)=O)N1: 0
NC[C@H]1CCC[C@@H](C(N)=O)N1: 0